## Conformers of C[Si](C)(C)[C@@]1(CSc2cnccn2)CNC[C@H]1NN, computed (isolated molecules, atoms numbered as in the SMILES, hydrogens last, machine-learned potential, ±0.004 eV)

| conformer | shape | relative energy (eV) |
| --- | --- | --- |
| 1 | C1-Si2-C5-C6 42°; Si2-C5-C6-S7 168°; C5-C6-S7-C8 -90°; C6-S7-C8-C9 176°; C16-C17-N18-N19 46° | 0.000 |
| 2 | C1-Si2-C5-C6 87°; Si2-C5-C6-S7 -58°; C5-C6-S7-C8 -104°; C6-S7-C8-C9 173°; C16-C17-N18-N19 -70° | 0.007 |
| 3 | C1-Si2-C5-C6 -86°; Si2-C5-C6-S7 64°; C5-C6-S7-C8 -180°; C6-S7-C8-C9 -178°; C16-C17-N18-N19 -63° | 0.026 |
| 4 | C1-Si2-C5-C6 -76°; Si2-C5-C6-S7 179°; C5-C6-S7-C8 82°; C6-S7-C8-C9 30°; C16-C17-N18-N19 -68° | 0.045 |
| 5 | C1-Si2-C5-C6 -88°; Si2-C5-C6-S7 66°; C5-C6-S7-C8 177°; C6-S7-C8-C9 2°; C16-C17-N18-N19 -69° | 0.049 |